Molecules in contact (calculated, isolated molecules, best geometry found, against the relaxed molecules far apart, ±0.1 kcal/mol)

pair                   binding energy (kcal/mol)
S=C=S with C=CC=O      2.3
[C-]#N with Fc1ccccc1  10.7
C=CCC1C=C1 with O      3.4